## Bond dissociation enthalpies (computed, isolated molecules, 298.15 K, from a machine-learned potential, ±0.5 kcal/mol)

### c1ccc(N2CCC(C3CC3)C2)cc1

bond: radicals formed, bond dissociation enthalpy (kcal/mol)
C-H: [CH]1C(C2CC2)CCN1c1ccccc1 + [H], 89.4
C-H: [CH]1CC(C2CC2)CN1c1ccccc1 + [H], 89.4
C-H: c1ccc(N2CC[C](C3CC3)C2)cc1 + [H], 95.1
C-N: [c]1ccccc1 + C1CC(C2CC2)C[N]1, 96.1
C-C: [CH]1CCN(c2ccccc2)C1 + [CH]1CC1, 97.2
C-H: [CH]1CN(c2ccccc2)CC1C1CC1 + [H], 98.5
C-H: c1ccc(N2CCC([C]3CC3)C2)cc1 + [H], 106.2
C-H: [CH]1CC1C1CCN(c2ccccc2)C1 + [H], 108.8
C-H: [c]1cccc(N2CCC(C3CC3)C2)c1 + [H], 112.0
C-H: [c]1ccccc1N1CCC(C2CC2)C1 + [H], 112.5
C-H: [c]1ccc(N2CCC(C3CC3)C2)cc1 + [H], 113.8

### c1ccc(N2CCCC2)cc1

C-H: [CH]1CCCN1c1ccccc1 + [H], 89.5
C-N: [c]1ccccc1 + C1CC[N]C1, 95.7
C-H: [CH]1CCN(c2ccccc2)C1 + [H], 98.2
C-H: [c]1cccc(N2CCCC2)c1 + [H], 112.0
C-H: [c]1ccccc1N1CCCC1 + [H], 112.5
C-H: [c]1ccc(N2CCCC2)cc1 + [H], 113.8

### C#CC(N)C(=O)NC

C-C: C#C[CH]N + CN[C]=O, 69.4
C-N: C#C[CH]C(=O)NC + [NH2], 70.9
C-H: C#C[C](N)C(=O)NC + [H], 71.8
C-H: C#CC(N)C(=O)N[CH2] + [H], 93.7
C-N: C#CC(N)C([NH])=O + [CH3], 96.6
C-N: C#CC(N)[C]=O + C[NH], 99.0
N-H: C#CC([NH])C(=O)NC + [H], 100.9
C-C: [C]#C + CNC(=O)[CH]N, 105.5
N-H: C#CC(N)C(=O)[N]C + [H], 108.2
C-H: [C]#CC(N)C(=O)NC + [H], 133.2